Pair of linked rings of single atoms of S and Zn, Zn12S12, calculated:

Start (Å):
Zn 4.55 -0.07 0.04
Zn 3.74 2.16 -0.07
Zn 2.05 3.59 -0.02
Zn -0.05 4.36 -0.05
Zn -2.27 3.95 -0.03
Zn -3.78 2.17 -0.01
Zn -4.28 -0.15 -0.08
Zn -3.76 -2.11 -0.11
Zn -2.23 -4.01 -0.09
Zn 0.11 -4.34 0.01
Zn 2.25 -3.70 0.02
Zn 3.75 -2.31 0.11
S 9.05 0.05 0.09
S 8.26 -0.01 2.20
S 6.62 -0.05 3.70
S 4.44 -0.04 4.30
S 2.18 0.04 3.86
S 0.86 -0.10 2.15
S 0.31 0.04 0.03
S 0.81 0.07 -2.10
S 2.29 0.01 -3.92
S 4.59 0.03 -4.30
S 6.69 -0.02 -3.60
S 8.27 -0.02 -2.17

Relaxed: Zn12S12
Energy released: 21.6 eV, ±2%

Relaxed positions (Å):
Zn 6.34 0.14 0.48
Zn 3.85 0.91 -1.41
Zn 1.85 1.41 -0.15
Zn 0.90 3.59 0.80
Zn -1.74 3.23 0.43
Zn -3.70 1.65 -0.46
Zn -4.40 -0.77 1.27
Zn -3.58 -0.81 -1.38
Zn -1.41 -2.14 -1.20
Zn 1.05 -2.47 -1.02
Zn 3.36 -1.74 -0.87
Zn 3.64 -0.31 1.07
S 7.51 -1.69 0.97
S 7.56 -1.23 2.99
S 5.63 -0.85 3.48
S 5.22 0.91 2.38
S 1.65 0.44 2.15
S 0.23 -1.00 1.71
S -1.20 0.13 0.76
S -0.26 0.73 -0.99
S 3.57 -0.75 -3.10
S 5.46 -0.62 -3.99
S 6.75 -0.51 -2.47
S 6.18 1.29 -1.50

Heated to 2200 K, 1.5 ps at each temperature: Zn3S8, Zn3S4 and 6 Zn